# Calculated vibrations of NC[C@H](Br)[C@H](C(=O)O)c1ccnc(C=O)c1, C10H11BrN2O3 (gas phase, harmonic)

Harmonic vibrations (cm^-1): 20, 34, 52, 60, 89, 108, 112, 146, 186, 190, 226, 242, 260, 277, 314, 346, 422, 446, 468, 519, 567, 587, 632, 647, 674, 707, 738, 757, 834, 857, 869, 914, 930, 960, 973, 992, 1007, 1011, 1026, 1100, 1127, 1130, 1155, 1166, 1188, 1212, 1242, 1275, 1287, 1295, 1319, 1345, 1386, 1392, 1414, 1425, 1451, 1511, 1515, 1609, 1646, 1657, 1763, 1807, 2983, 3019, 3095, 3114, 3132, 3180, 3191, 3201, 3511, 3601, 3761
Zero-point energy: 5.604 eV
Entropy at 298.15 K (vibrations below 60 cm^-1 counted as 60): 539.4 J/(mol K)
Rotational constants (GHz): 0.531, 0.297, 0.246